**Bond strengths (calculated, isolated molecules, 298.15 K, ±1.8 kJ/mol)**

**CC(=O)SCCC#N**

bond: radicals formed; bond dissociation enthalpy (kJ/mol)
C-S: acetyl radical, C[C]=O + N#CCC[S]; 318
C-C: [CH2]SC(C)=O + [CH2]C#N; 322
C-S: CC(=O)[S] + [CH2]CC#N; 326
C-C: methyl radical, [CH3] + N#CCCS[C]=O; 358
C-H: CC(=O)SC[CH]C#N + hydrogen atom, [H]; 387
C-H: CC(=O)S[CH]CC#N + hydrogen atom, [H]; 406
C-H: [CH2]C(=O)SCCC#N + hydrogen atom, [H]; 406
C-C: [CH2]CSC(C)=O + [C]#N; 499

**CC(=O)SCCF**

C-S: acetyl radical, C[C]=O + FCC[S]; 316
C-S: CC(=O)[S] + [CH2]CF; 326
C-C: methyl radical, [CH3] + O=[C]SCCF; 353
C-C: [CH2]SC(C)=O + [CH2]F; 359
C-H: CC(=O)S[CH]CF + hydrogen atom, [H]; 400
C-H: [CH2]C(=O)SCCF + hydrogen atom, [H]; 406
C-H: CC(=O)SC[CH]F + hydrogen atom, [H]; 412
C-F: [CH2]CSC(C)=O + fluorine atom, [F]; 467

**CC(=O)SCCO**

C-S: acetyl radical, C[C]=O + OCC[S]; 316
C-S: CC(=O)[S] + [CH2]CO; 331
C-C: [CH2]SC(C)=O + [CH2]O; 344
C-C: methyl radical, [CH3] + O=[C]SCCO; 350
C-H: CC(=O)SC[CH]O + hydrogen atom, [H]; 380
C-O: [CH2]CSC(C)=O + hydroxyl radical, [OH]; 396
C-H: CC(=O)S[CH]CO + hydrogen atom, [H]; 404
C-H: [CH2]C(=O)SCCO + hydrogen atom, [H]; 406
O-H: CC(=O)SCC[O] + hydrogen atom, [H]; 444